# Geometry (computed, gas phase, Å, at the energy minimum)

24
C8H13NOS
H 0.983 -1.145 -1.950
C 0.994 -1.304 1.245
C 0.067 -1.462 -1.459
C -0.069 2.098 -1.605
H 0.978 1.779 0.263
H -0.232 -2.437 -1.832
C 0.037 -1.265 0.074
N 0.222 -0.736 2.370
C -1.020 -0.325 -1.504
O -1.227 0.632 0.908
C -0.438 0.160 -0.161
H 1.476 0.714 -1.045
H 1.876 -0.683 1.072
H -0.800 2.745 -1.121
C 0.616 1.199 -0.583
H -0.479 -1.410 2.648
C -0.416 0.531 2.105
H 0.362 1.294 2.060
S -0.925 0.975 -2.755
H -1.092 0.760 2.923
H 0.635 2.710 -2.164
H 1.333 -2.298 1.529
H -2.027 -0.728 -1.419
H -0.856 -1.805 0.403

Structure: C1NC[C@@H]2C[C@@H]3SCC[C@]23O1